**Calculated isomers (isolated molecules, 298.15 K)**

C9H10O2 (±0.9 kJ/mol)

isomer	relative enthalpy (kJ/mol)
C#CC(=O)/C(=C/C=C)CCO	0
C#CC(=O)/C(=C\C=C)CCO	20

C10H15NOS (±2 kJ/mol)

isomer	relative enthalpy (kJ/mol)
C[S@](=O)c1cccnc1C(C)(C)C	0
C[S@](=O)c1ncccc1C(C)(C)C	15

C12H24N4O2S (±1.2 kJ/mol)

isomer	relative enthalpy (kJ/mol)
CCO[C@]1(C(N)=O)CNC[C@H]2[C@@H](CSC[C@H]2NN)C1	0
CCO[C@]1(C(N)=O)CNC[C@H]2[C@@H](CSC[C@@H]2NN)C1	5
CCO[C@]1(C(N)=O)CNC[C@H]2[C@H](CSC[C@@H]2NN)C1	8
CCO[C@]1(C(N)=O)CNC[C@H]2[C@H](CSC[C@H]2NN)C1	11